Bonds broken and formed (calculated, isolated molecules, 298.15 K, bond dissociation enthalpies in kJ/mol, ±2 kJ/mol):

CC(C=O)CCS(C)(=O)=O + CCl → CCCS(C)(=O)=O + CC(Cl)C=O
Broken: C-C in CC(C=O)CCS(C)(=O)=O 330.3, C-Cl in CCl 349.7
Formed: C-C in CCCS(C)(=O)=O 372.0, C-Cl in CC(Cl)C=O 305.8
ΔH = 680.0 - 677.8 = 2.2 kJ/mol